Enthalpies of homolysis, calculated (gas phase, 298.15 K, some bonds left out, machine-learned potential, ±0.5 kcal/mol)

NCCC(=O)C(=O)CF

bond	radicals formed	enthalpy of homolysis (kcal/mol)
C-N	amino radical ([NH2]) + [CH2]CC(=O)C(=O)CF	87.1
C-C	[CH2]N + [CH2]C(=O)C(=O)CF	76.6
C-C	[CH2]CN + O=[C]C(=O)CF	85.0
C-C	NCC[C]=O + O=[C]CF	73.6
C-C	NCCC(=O)[C]=O + [CH2]F	81.3
C-F	[CH2]C(=O)C(=O)CCN + fluorine atom ([F])	101.1
N-H	[NH]CCC(=O)C(=O)CF + hydrogen atom ([H])	101.0
C-H	N[CH]CC(=O)C(=O)CF + hydrogen atom ([H])	88.2
C-H	NC[CH]C(=O)C(=O)CF + hydrogen atom ([H])	91.6
C-H	NCCC(=O)C(=O)[CH]F + hydrogen atom ([H])	89.9

O=CCC(=O)C(=O)CO

bond	radicals formed	enthalpy of homolysis (kcal/mol)
C-C	formyl radical ([CH]=O) + [CH2]C(=O)C(=O)CO	74.6
C-C	[CH2]C=O + O=[C]C(=O)CO	76.6
C-C	O=[C]CC=O + O=[C]CO	75.9
C-C	O=[C]C(=O)CC=O + [CH2]O	80.7
C-O	[CH2]C(=O)C(=O)CC=O + hydroxyl radical ([OH])	87.4
C-H	O=[C]CC(=O)C(=O)CO + hydrogen atom ([H])	90.0
C-H	O=C[CH]C(=O)C(=O)CO + hydrogen atom ([H])	93.6
C-H	O=CCC(=O)C(=O)[CH]O + hydrogen atom ([H])	77.7
O-H	[O]CC(=O)C(=O)CC=O + hydrogen atom ([H])	109.8

C#CCC(=O)C(=O)O

bond	radicals formed	enthalpy of homolysis (kcal/mol)
C-C	[C]#C + [CH2]C(=O)C(=O)O	115.1
C-C	C#C[CH2] + O=[C]C(=O)O	74.3
C-C	C#CC[C]=O + O=[C]O	80.9
C-O	C#CCC(=O)[C]=O + hydroxyl radical ([OH])	106.8
C-H	[C]#CCC(=O)C(=O)O + hydrogen atom ([H])	134.0
C-H	C#C[CH]C(=O)C(=O)O + hydrogen atom ([H])	83.0

C=C(C)CC(=O)C(=O)O

bond	radicals formed	enthalpy of homolysis (kcal/mol)
C-C	C=[C]CC(=O)C(=O)O + methyl radical ([CH3])	101.1
C-C	C=[C]C + [CH2]C(=O)C(=O)O	90.8
C-C	[CH2]C(=C)C + O=[C]C(=O)O	74.4
C-C	C=C(C)C[C]=O + O=[C]O	80.6
C-O	C=C(C)CC(=O)[C]=O + hydroxyl radical ([OH])	107.0
C-H	[CH]=C(C)CC(=O)C(=O)O + hydrogen atom ([H])	112.3
C-H	[CH2]C(=C)CC(=O)C(=O)O + hydrogen atom ([H])	88.8
C-H	C=C(C)[CH]C(=O)C(=O)O + hydrogen atom ([H])	80.2

CC#CCC(=O)C(=O)O

bond	radicals formed	enthalpy of homolysis (kcal/mol)
C-C	methyl radical ([CH3]) + [C]#CCC(=O)C(=O)O	126.8
C-C	[C]#CC + [CH2]C(=O)C(=O)O	115.1
C-C	[CH2]C#CC + O=[C]C(=O)O	74.7
C-C	CC#CC[C]=O + O=[C]O	81.0
C-O	CC#CCC(=O)[C]=O + hydroxyl radical ([OH])	106.5
C-H	[CH2]C#CCC(=O)C(=O)O + hydrogen atom ([H])	91.5
C-H	CC#C[CH]C(=O)C(=O)O + hydrogen atom ([H])	81.2

CP(C)CC(=O)C(=O)O

bond	radicals formed	enthalpy of homolysis (kcal/mol)
C-P	methyl radical ([CH3]) + C[P]CC(=O)C(=O)O	75.1
C-P	C[P]C + [CH2]C(=O)C(=O)O	68.1
C-C	[CH2]P(C)C + O=[C]C(=O)O	85.1
C-C	CP(C)C[C]=O + O=[C]O	81.8
C-O	CP(C)CC(=O)[C]=O + hydroxyl radical ([OH])	108.3
C-H	[CH2]P(C)CC(=O)C(=O)O + hydrogen atom ([H])	98.0
C-H	CP(C)[CH]C(=O)C(=O)O + hydrogen atom ([H])	86.0

N#CCC(=O)C(=O)O

bond	radicals formed	enthalpy of homolysis (kcal/mol)
C-C	[C]#N + [CH2]C(=O)C(=O)O	108.2
C-C	[CH2]C#N + O=[C]C(=O)O	76.1
C-C	N#CC[C]=O + O=[C]O	80.8
C-O	N#CCC(=O)[C]=O + hydroxyl radical ([OH])	107.3
C-H	N#C[CH]C(=O)C(=O)O + hydrogen atom ([H])	89.0

N#CCCC(=O)C(=O)O

bond	radicals formed	enthalpy of homolysis (kcal/mol)
C-C	[C]#N + [CH2]CC(=O)C(=O)O	118.9
C-C	[CH2]C#N + [CH2]C(=O)C(=O)O	74.4
C-C	[CH2]CC#N + O=[C]C(=O)O	87.4
C-C	N#CCC[C]=O + O=[C]O	80.7
C-O	N#CCCC(=O)[C]=O + hydroxyl radical ([OH])	108.5
C-H	N#C[CH]CC(=O)C(=O)O + hydrogen atom ([H])	93.5
C-H	N#CC[CH]C(=O)C(=O)O + hydrogen atom ([H])	92.2